Calculated electron affinities of radicals (gas phase, 298.15 K, ±2 kJ/mol)

{"radical": "[O]C(=O)C1COCC1CO", "anion": "O=C([O-])C1COCC1CO", "electron_affinity_kj_per_mol": 397.3}
{"radical": "O=C(O)[C]1COCC1CO", "anion": "O=C(O)[C-]1COCC1CO", "electron_affinity_kj_per_mol": 213.7}
{"radical": "[C]#CC=C=CCS", "anion": "[C-]#CC=C=CCS", "electron_affinity_kj_per_mol": 312.5}
{"radical": "C#CC=C=CC[S]", "anion": "C#CC=C=CC[S-]", "electron_affinity_kj_per_mol": 230.0}
{"radical": "[CH2]C(=O)c1cc(N)n[nH]1", "anion": "[CH2-]C(=O)c1cc(N)n[nH]1", "electron_affinity_kj_per_mol": 224.9}
{"radical": "CC(=O)c1cc([NH])n[nH]1", "anion": "CC(=O)c1cc([NH-])n[nH]1", "electron_affinity_kj_per_mol": 162.1}
{"radical": "C=C(C)N(C#N)C([O])=O", "anion": "C=C(C)N(C#N)C(=O)[O-]", "electron_affinity_kj_per_mol": 433.5}
{"radical": "[NH]C(=O)CC=CF", "anion": "[NH-]C(=O)CC=CF", "electron_affinity_kj_per_mol": 292.1}
{"radical": "NC(=O)[CH]C=CF", "anion": "NC(=O)[CH-]C=CF", "electron_affinity_kj_per_mol": 160.4}